Relaxed molecules: calculated positions (Å); atoms in the order of the SMILES, hydrogens last

Positions:
C1 -2.09 0.47 -2.89
C2 -1.42 0.87 -1.80
C3 -0.39 0.04 -1.21
C4 0.34 0.39 -0.13
C5 0.16 1.71 0.59
O6 -1.09 1.82 1.23
C7 -1.21 0.95 2.33
C8 1.34 -0.54 0.45
O9 1.98 -0.34 1.44
O10 1.45 -1.71 -0.30
C11 2.31 -2.67 0.14
F12 2.22 -3.67 -0.72
F13 3.56 -2.24 0.16
F14 1.99 -3.11 1.35
H15 -2.85 1.09 -3.33
H16 -1.88 -0.48 -3.36
H17 -1.65 1.81 -1.33
H18 -0.21 -0.92 -1.67
H19 0.97 1.83 1.31
H20 0.21 2.52 -0.13
H21 -1.18 -0.10 2.02
H22 -0.41 1.12 3.05
H23 -2.17 1.15 2.80

Bonds of each atom but hydrogen, with their lengths:
C1: C2 1.34, H15 1.07, H16 1.08
C2: C1 1.34, C3 1.45, H17 1.08
C3: C2 1.45, C4 1.35, H18 1.08
C4: C3 1.35, C5 1.51, C8 1.48
C5: C4 1.51, O6 1.41, H19 1.09, H20 1.08
O6: C5 1.41, C7 1.41
C7: O6 1.41, H21 1.10, H22 1.09, H23 1.09
C8: C4 1.48, O9 1.20, O10 1.39
O9: C8 1.20
O10: C8 1.39, C11 1.36
C11: O10 1.36, F12 1.32, F13 1.32, F14 1.33
F12: C11 1.32
F13: C11 1.32
F14: C11 1.33

Double bonds: C1=C2, C3=C4, C8=O9

SMILES: C=C/C=C(\COC)C(=O)OC(F)(F)F


Positions:
C1 -4.85 -0.35 1.01
C2 -3.77 0.05 0.36
C3 -2.39 -0.25 0.84
O4 -1.67 -0.81 -0.19
C5 -0.38 -1.28 0.21
C6 0.26 -1.93 -0.97
C7 1.37 -1.46 -1.57
Si8 2.31 0.11 -1.17
C9 3.66 0.27 -2.46
C10 3.09 0.03 0.52
C11 1.17 1.59 -1.29
O12 -1.74 1.01 1.20
C13 -1.52 1.21 2.50
F14 -0.69 0.30 3.03
F15 -0.98 2.40 2.67
F16 -2.64 1.15 3.23
H17 -4.78 -0.93 1.92
H18 -5.84 -0.12 0.65
H19 -3.82 0.63 -0.56
H20 -2.40 -0.89 1.73
H21 -0.51 -2.00 1.03
H22 0.22 -0.45 0.58
H23 -0.22 -2.83 -1.33
H24 1.73 -2.05 -2.41
H25 4.35 -0.58 -2.41
H26 3.24 0.30 -3.46
H27 4.23 1.18 -2.31
H28 3.75 -0.83 0.60
H29 3.68 0.92 0.71
H30 2.35 -0.05 1.32
H31 1.72 2.51 -1.10
H32 0.34 1.53 -0.59
H33 0.74 1.65 -2.29

Bonds of each atom but hydrogen, with their lengths:
C1: C2 1.32, H17 1.08, H18 1.08
C2: C1 1.32, C3 1.49, H19 1.09
C3: C2 1.49, O4 1.38, O12 1.46, H20 1.10
O4: C3 1.38, C5 1.43
C5: O4 1.43, C6 1.49, H21 1.10, H22 1.09
C6: C5 1.49, C7 1.35, H23 1.08
C7: C6 1.35, Si8 1.87, H24 1.09
Si8: C7 1.87, C9 1.87, C10 1.86, C11 1.87
C9: Si8 1.87, H25 1.10, H26 1.09, H27 1.08
C10: Si8 1.86, H28 1.09, H29 1.08, H30 1.09
C11: Si8 1.87, H31 1.09, H32 1.09, H33 1.09
O12: C3 1.46, C13 1.33
C13: O12 1.33, F14 1.34, F15 1.32, F16 1.34
F14: C13 1.34
F15: C13 1.32
F16: C13 1.34

Double bonds: C1=C2, C6=C7

SMILES: C=C[C@@H](OC/C=C\[Si](C)(C)C)OC(F)(F)F


Positions:
C1 -3.15 0.66 -0.33
O2 -2.13 0.07 -1.13
C3 -0.90 0.07 -0.60
C4 0.08 -0.55 -1.57
C5 0.63 0.44 -2.56
F6 -0.32 1.02 -3.30
F7 1.31 1.43 -1.95
F8 1.48 -0.16 -3.40
N9 -0.69 0.57 0.55
C10 0.63 0.51 1.11
C11 1.01 -0.86 1.65
C12 2.11 -0.87 2.68
O13 0.47 -1.87 1.26
H14 -4.06 0.57 -0.91
H15 -3.24 0.14 0.62
H16 -2.92 1.71 -0.13
H17 0.91 -1.00 -1.04
H18 -0.43 -1.33 -2.13
H19 1.43 0.79 0.41
H20 0.69 1.23 1.93
H21 2.48 -1.88 2.81
H22 2.91 -0.19 2.40
H23 1.70 -0.51 3.63

Bonds of each atom but hydrogen, with their lengths:
C1: O2 1.42, H14 1.08, H15 1.09, H16 1.09
O2: C1 1.42, C3 1.34
C3: O2 1.34, C4 1.51, N9 1.27
C4: C3 1.51, C5 1.50, H17 1.08, H18 1.09
C5: C4 1.50, F6 1.34, F7 1.35, F8 1.34
F6: C5 1.34
F7: C5 1.35
F8: C5 1.34
N9: C3 1.27, C10 1.44
C10: N9 1.44, C11 1.52, H19 1.10, H20 1.09
C11: C10 1.52, C12 1.51, O13 1.21
C12: C11 1.51, H21 1.08, H22 1.09, H23 1.10
O13: C11 1.21

Double bonds: C3=N9, C11=O13

SMILES: CO/C(CC(F)(F)F)=N/CC(C)=O


Positions:
C1 -2.38 2.07 -1.69
C2 -1.54 1.75 -0.88
C3 -0.52 1.34 0.08
C4 0.84 1.83 -0.34
C5 1.80 1.04 -0.83
C6 1.63 -0.43 -1.04
C7 0.16 -0.86 -0.93
C8 -0.53 -0.19 0.24
S9 0.28 -0.56 1.84
C10 -0.31 -2.25 1.97
O11 -0.46 0.22 2.87
H12 -3.12 2.36 -2.40
H13 -0.77 1.77 1.05
H14 1.02 2.90 -0.23
H15 2.76 1.47 -1.08
H16 2.01 -0.71 -2.02
H17 2.24 -0.97 -0.31
H18 -0.37 -0.55 -1.83
H19 0.08 -1.95 -0.87
H20 -1.56 -0.53 0.36
H21 0.02 -2.62 2.94
H22 0.11 -2.86 1.18
H23 -1.40 -2.25 1.93

Bonds of each atom but hydrogen, with their lengths:
C1: C2 1.21, H12 1.07
C2: C1 1.21, C3 1.46
C3: C2 1.46, C4 1.51, C8 1.54, H13 1.09
C4: C3 1.51, C5 1.34, H14 1.09
C5: C4 1.34, C6 1.49, H15 1.08
C6: C5 1.49, C7 1.54, H16 1.09, H17 1.09
C7: C6 1.54, C8 1.51, H18 1.09, H19 1.09
C8: C3 1.54, C7 1.51, S9 1.83, H20 1.09
S9: C8 1.83, C10 1.79, O11 1.49
C10: S9 1.79, H21 1.09, H22 1.08, H23 1.09
O11: S9 1.49

Double bonds: C4=C5, S9=O11
Triple bond: C1#C2

SMILES: C#C[C@@H]1C=CCC[C@H]1[S@](C)=O


Positions:
C1 1.45 0.95 -1.95
C2 0.74 0.07 -0.95
O3 1.02 -1.08 -0.72
N4 -0.32 0.68 -0.30
N5 -0.85 0.03 0.77
C6 0.05 -0.14 1.91
O7 0.99 0.59 1.98
O8 -0.30 -1.02 2.81
N9 -1.79 -0.98 0.37
O10 -2.18 -1.74 1.25
O11 -2.15 -0.97 -0.77
H12 1.53 0.40 -2.89
H13 2.45 1.14 -1.58
H14 0.94 1.89 -2.12
H15 -0.47 1.67 -0.32
H16 -1.10 -1.49 2.50

Bonds of each atom but hydrogen, with their lengths:
C1: C2 1.51, H12 1.09, H13 1.08, H14 1.08
C2: C1 1.51, O3 1.21, N4 1.38
O3: C2 1.21
N4: C2 1.38, N5 1.36, H15 1.00
N5: N4 1.36, C6 1.46, N9 1.44
C6: N5 1.46, O7 1.19, O8 1.31
O7: C6 1.19
O8: C6 1.31, H16 0.98
N9: N5 1.44, O10 1.23, O11 1.20
O10: N9 1.23
O11: N9 1.20

Double bonds: C2=O3, C6=O7, N9=O10

SMILES: CC(=O)NN(C(=O)O)[N+](=O)[O-]


Positions:
C1 -2.20 -0.31 -0.95
C2 -0.77 -0.15 -0.49
C3 -0.44 0.82 0.38
N4 0.72 1.15 1.04
C5 1.96 0.46 0.79
C6 0.87 2.54 1.43
S7 0.39 -1.21 -1.33
C8 -0.21 -2.78 -0.69
O9 0.01 -1.20 -2.77
H10 -2.78 0.58 -0.69
H11 -2.69 -1.16 -0.48
H12 -2.24 -0.44 -2.03
H13 -1.26 1.47 0.68
H14 1.81 -0.62 0.85
H15 2.68 0.76 1.56
H16 2.39 0.69 -0.19
H17 -0.10 2.94 1.72
H18 1.54 2.60 2.29
H19 1.27 3.15 0.63
H20 -1.25 -2.91 -0.97
H21 0.39 -3.56 -1.17
H22 -0.08 -2.81 0.39

Bonds of each atom but hydrogen, with their lengths:
C1: C2 1.51, H10 1.09, H11 1.09, H12 1.09
C2: C1 1.51, C3 1.34, S7 1.78
C3: C2 1.34, N4 1.37, H13 1.09
N4: C3 1.37, C5 1.44, C6 1.45
C5: N4 1.44, H14 1.09, H15 1.10, H16 1.09
C6: N4 1.45, H17 1.09, H18 1.09, H19 1.08
S7: C2 1.78, C8 1.80, O9 1.49
C8: S7 1.80, H20 1.08, H21 1.09, H22 1.09
O9: S7 1.49

Double bonds: C2=C3, S7=O9

SMILES: C/C(=C/N(C)C)[S@@](C)=O


Positions:
N1 -2.83 2.03 1.43
C2 -1.99 2.07 2.48
O3 -2.20 2.70 3.50
C4 -0.72 1.26 2.35
O5 -0.63 0.67 1.05
C6 0.43 -0.15 0.87
O7 1.23 -0.39 1.74
C8 0.44 -0.70 -0.50
C9 1.40 -1.54 -0.87
C10 1.49 -2.12 -2.22
C11 1.84 -1.27 -3.37
O12 0.50 -1.71 -3.16
H13 -2.60 1.52 0.60
H14 -3.68 2.56 1.48
H15 0.14 1.91 2.54
H16 -0.72 0.48 3.12
H17 -0.35 -0.41 -1.18
H18 2.16 -1.83 -0.15
H19 1.76 -3.17 -2.28
H20 2.34 -1.71 -4.23
H21 2.01 -0.21 -3.20

Bonds of each atom but hydrogen, with their lengths:
N1: C2 1.35, H13 1.00, H14 1.00
C2: N1 1.35, O3 1.22, C4 1.51
O3: C2 1.22
C4: C2 1.51, O5 1.43, H15 1.09, H16 1.10
O5: C4 1.43, C6 1.35
C6: O5 1.35, O7 1.21, C8 1.48
O7: C6 1.21
C8: C6 1.48, C9 1.33, H17 1.08
C9: C8 1.33, C10 1.47, H18 1.09
C10: C9 1.47, C11 1.47, O12 1.43, H19 1.09
C11: C10 1.47, O12 1.43, H20 1.09, H21 1.09
O12: C10 1.43, C11 1.43

Double bonds: C2=O3, C6=O7, C8=C9

SMILES: NC(=O)COC(=O)/C=C/[C@@H]1CO1


Positions:
C1 2.50 -1.80 -1.62
S2 1.71 -1.55 -0.08
O3 2.63 -0.95 0.83
O4 1.00 -2.73 0.28
N5 0.58 -0.38 -0.54
C6 -0.17 0.03 0.41
C7 -1.18 1.04 0.15
C8 -1.97 1.47 1.13
N9 -2.99 2.48 0.87
O10 -3.66 2.81 1.83
O11 -3.10 2.93 -0.27
H12 1.77 -2.15 -2.34
H13 3.26 -2.56 -1.45
H14 2.95 -0.87 -1.94
H15 -0.08 -0.35 1.43
H16 -1.28 1.43 -0.86
H17 -1.96 1.15 2.15

Bonds of each atom but hydrogen, with their lengths:
C1: S2 1.75, H12 1.08, H13 1.09, H14 1.08
S2: C1 1.75, O3 1.43, O4 1.42, N5 1.69
O3: S2 1.43
O4: S2 1.42
N5: S2 1.69, C6 1.28
C6: N5 1.28, C7 1.45, H15 1.09
C7: C6 1.45, C8 1.33, H16 1.09
C8: C7 1.33, N9 1.46, H17 1.07
N9: C8 1.46, O10 1.22, O11 1.23
O10: N9 1.22
O11: N9 1.23

Double bonds: S2=O3, S2=O4, N5=C6, C7=C8, N9=O10

SMILES: CS(=O)(=O)/N=C/C=C/[N+](=O)[O-]